Enthalpies of isomers (calculated, gas phase, 298.15 K):

**C5H12Si (±0.16 kcal/mol)**

{"isomer": "CCC/C=C\\[SiH3]", "delta_h_relative_to_the_lowest_isomer_listed_kcal_per_mol": 1.4}
{"isomer": "CCC/C=C/[SiH3]", "delta_h_relative_to_the_lowest_isomer_listed_kcal_per_mol": 0.0}

**C14H17NO (±0.3 kcal/mol)**

{"isomer": "C=C(C)C(=C)CO/C=C/c1ccc(N)cc1", "delta_h_relative_to_the_lowest_isomer_listed_kcal_per_mol": 0.5}
{"isomer": "C=C(C)C(=C)CO/C=C\\c1ccc(N)cc1", "delta_h_relative_to_the_lowest_isomer_listed_kcal_per_mol": 0.0}

**C15H19N5O (±0.3 kcal/mol)**

{"isomer": "N[C@]12C[C@H]([C@@H](O)c3cccc4cnnnc34)C[C@@H]1CCN2", "delta_h_relative_to_the_lowest_isomer_listed_kcal_per_mol": 9.0}
{"isomer": "N[C@]12C[C@H]([C@@H](O)c3cccc4cnnnc34)C[C@H]1CCN2", "delta_h_relative_to_the_lowest_isomer_listed_kcal_per_mol": 0.7}
{"isomer": "N[C@]12C[C@@H]([C@H](O)c3cccc4cnnnc34)C[C@@H]1CCN2", "delta_h_relative_to_the_lowest_isomer_listed_kcal_per_mol": 12.8}
{"isomer": "N[C@]12C[C@@H]([C@H](O)c3cccc4cnnnc34)C[C@H]1CCN2", "delta_h_relative_to_the_lowest_isomer_listed_kcal_per_mol": 0.0}

**C14H18O (±0.7 kcal/mol)**

{"isomer": "O=C[C@H]1CCCC[C@@H]1Cc1ccccc1", "delta_h_relative_to_the_lowest_isomer_listed_kcal_per_mol": 0.0}
{"isomer": "CC(C)(C)CC=C=COc1ccccc1", "delta_h_relative_to_the_lowest_isomer_listed_kcal_per_mol": 45.5}
{"isomer": "OCC[C@H]1C[C@@H]1/C=C\\Cc1ccccc1", "delta_h_relative_to_the_lowest_isomer_listed_kcal_per_mol": 35.9}

**C7H11F2P (±0.5 kcal/mol)**

{"isomer": "CP(C)C=C=CCC(F)F", "delta_h_relative_to_the_lowest_isomer_listed_kcal_per_mol": 11.4}
{"isomer": "CP(C)CC=C=CC(F)F", "delta_h_relative_to_the_lowest_isomer_listed_kcal_per_mol": 14.5}
{"isomer": "CP(C)/C=C/C=C/C(F)F", "delta_h_relative_to_the_lowest_isomer_listed_kcal_per_mol": 0.0}

**C9H16O4S2 (±0.2 kcal/mol)**

{"isomer": "COC(=O)[C@H]1CC[C@H](SC)[C@@H]1S(C)(=O)=O", "delta_h_relative_to_the_lowest_isomer_listed_kcal_per_mol": 4.2}
{"isomer": "COC(=O)[C@H]1CC[C@@H](SC)[C@H]1S(C)(=O)=O", "delta_h_relative_to_the_lowest_isomer_listed_kcal_per_mol": 7.1}
{"isomer": "COC(=O)[C@H]1CC[C@H](SC)[C@H]1S(C)(=O)=O", "delta_h_relative_to_the_lowest_isomer_listed_kcal_per_mol": 2.6}
{"isomer": "COC(=O)[C@H]1CC[C@@H](SC)[C@@H]1S(C)(=O)=O", "delta_h_relative_to_the_lowest_isomer_listed_kcal_per_mol": 0.0}